**Calculated enthalpies of homolysis of CCOCF (gas phase, 298.15 K, machine-learned potential, ±1.7 kJ/mol)**

{"bond": "C-O", "radicals_formed": "ethyl radical, [CH2]C + [O]CF", "enthalpy_of_homolysis_kj_per_mol": 353}
{"bond": "C-C", "radicals_formed": "methyl radical, [CH3] + [CH2]OCF", "enthalpy_of_homolysis_kj_per_mol": 374}
{"bond": "C-O", "radicals_formed": "CC[O] + [CH2]F", "enthalpy_of_homolysis_kj_per_mol": 395}
{"bond": "C-H", "radicals_formed": "C[CH]OCF + hydrogen atom, [H]", "enthalpy_of_homolysis_kj_per_mol": 404}
{"bond": "C-H", "radicals_formed": "CCO[CH]F + hydrogen atom, [H]", "enthalpy_of_homolysis_kj_per_mol": 414}
{"bond": "C-H", "radicals_formed": "[CH2]COCF + hydrogen atom, [H]", "enthalpy_of_homolysis_kj_per_mol": 430}
{"bond": "C-F", "radicals_formed": "[CH2]OCC + fluorine atom, [F]", "enthalpy_of_homolysis_kj_per_mol": 485}